Conformers (computed, isolated molecules, atoms numbered as in the SMILES, hydrogens last, ±0.1 kcal/mol)

**CS[P@H]CP(C)C**

| conformer | shape | relative energy (kcal/mol) |
| --- | --- | --- |
| 1 | C1-S2-P3-C4 -104°; S2-P3-C4-P5 80°; P3-C4-P5-C6 77° | 0.00 |
| 2 | C1-S2-P3-C4 54°; S2-P3-C4-P5 -169°; P3-C4-P5-C6 -73° | 0.31 |
| 3 | C1-S2-P3-C4 47°; S2-P3-C4-P5 50°; P3-C4-P5-C6 158° | 0.42 |
| 4 | C1-S2-P3-C4 -112°; S2-P3-C4-P5 -165°; P3-C4-P5-C6 -73° | 0.53 |
| 5 | C1-S2-P3-C4 -105°; S2-P3-C4-P5 71°; P3-C4-P5-C6 -99° | 0.67 |

**C[Si](C)(C)C[P@H]C#N**

| conformer | shape | relative energy (kcal/mol) |
| --- | --- | --- |
| 1 | C1-Si2-C5-P6 61°; Si2-C5-P6-C7 168° | 0.00 |
| 2 | C1-Si2-C5-P6 58°; Si2-C5-P6-C7 -81° | 0.07 |
| 3 | C1-Si2-C5-P6 65°; Si2-C5-P6-C7 73° | 0.31 |

**C[Si](C)(C)C[P@H]CC(=O)O**

| conformer | shape | relative energy (kcal/mol) |
| --- | --- | --- |
| 1 | C1-Si2-C5-P6 -176°; Si2-C5-P6-C7 167°; C5-P6-C7-C8 -53°; P6-C7-C8-O9 90°; C7-C8-O10-H25 177° | 0.00 |
| 2 | C1-Si2-C5-P6 -59°; Si2-C5-P6-C7 171°; C5-P6-C7-C8 -47°; P6-C7-C8-O9 -74°; C7-C8-O10-H25 -178° | 0.56 |
| 3 | C1-Si2-C5-P6 -62°; Si2-C5-P6-C7 165°; C5-P6-C7-C8 -171°; P6-C7-C8-O9 84°; C7-C8-O10-H25 177° | 2.03 |
| 4 | C1-Si2-C5-P6 -59°; Si2-C5-P6-C7 167°; C5-P6-C7-C8 -178°; P6-C7-C8-O9 -106°; C7-C8-O10-H25 -178° | 2.16 |
| 5 | C1-Si2-C5-P6 52°; Si2-C5-P6-C7 -112°; C5-P6-C7-C8 66°; P6-C7-C8-O9 -97°; C7-C8-O10-H25 -177° | 2.54 |

**C[Si](C)(C)C[P@H]CO**

| conformer | shape | relative energy (kcal/mol) |
| --- | --- | --- |
| 1 | C1-Si2-C5-P6 -178°; Si2-C5-P6-C7 162°; C5-P6-C7-O8 -48°; P6-C7-O8-H23 -59° | 0.00 |
| 2 | C1-Si2-C5-P6 -65°; Si2-C5-P6-C7 -89°; C5-P6-C7-O8 -44°; P6-C7-O8-H23 -58° | 0.34 |
| 3 | C1-Si2-C5-P6 -177°; Si2-C5-P6-C7 165°; C5-P6-C7-O8 -50°; P6-C7-O8-H23 177° | 0.56 |
| 4 | C1-Si2-C5-P6 -179°; Si2-C5-P6-C7 171°; C5-P6-C7-O8 79°; P6-C7-O8-H23 56° | 0.88 |
| 5 | C1-Si2-C5-P6 56°; Si2-C5-P6-C7 -85°; C5-P6-C7-O8 -45°; P6-C7-O8-H23 179° | 1.06 |